Enthalpies of isomers, computed (gas phase, 298.15 K, machine-learned potential, ±0.011 eV):

**C10H8F2N2O3**

| isomer | ΔH relative to the lowest isomer listed (eV) |
| --- | --- |
| O=C(CC(F)F)/N=C\c1ccc([N+](=O)[O-])cc1 | 0.142 |
| O=C(CC(F)F)/N=C/c1ccc([N+](=O)[O-])cc1 | 0.000 |

**C8H17N3O3**

| isomer | ΔH relative to the lowest isomer listed (eV) |
| --- | --- |
| CC(C)(CNO)[C@H]1C[C@H]([N+](=O)[O-])CN1 | 0.051 |
| CC(C)(CNO)[C@H]1C[C@@H]([N+](=O)[O-])CN1 | 0.000 |

**C9H15NO5S**

| isomer | ΔH relative to the lowest isomer listed (eV) |
| --- | --- |
| CS(=O)(=O)[C@H]1C[C@H]2CCOOC[C@@]21/C=N\O | 0.240 |
| CS(=O)(=O)[C@H]1C[C@H]2CCOOC[C@@]21/C=N/O | 0.091 |
| CS(=O)(=O)[C@H]1C[C@H]2CCOOC[C@]21/C=N/O | 0.009 |
| CS(=O)(=O)[C@H]1C[C@@H]2CCOOC[C@]21/C=N/O | 0.000 |

**C11H21NO**

| isomer | ΔH relative to the lowest isomer listed (eV) |
| --- | --- |
| CN[C@H]1CC[C@@H]2CCCC[C@@H]2OC1 | 0.070 |
| CN[C@H]1CC[C@H]2CCCC[C@@H]2OC1 | 0.062 |
| CN[C@H]1CC[C@H]2CCCC[C@H]2OC1 | 0.058 |
| CN[C@H]1CC[C@@H]2CCCC[C@H]2OC1 | 0.000 |